Vibrations of C#Cc1ncc(C(F)(F)NC[C@@H]2NC[C@@H]3CCCO[C@H]32)cn1, C15H18F2N4O (calculated, gas phase, harmonic)

Frequencies (harmonic, cm-1): 17, 21, 31, 38, 61, 81, 113, 124, 138, 172, 194, 198, 238, 259, 293, 299, 332, 350, 386, 404, 407, 425, 450, 478, 513, 528, 533, 538, 586, 589, 600, 608, 620, 658, 664, 670, 715, 746, 786, 821, 831, 850, 873, 896, 901, 954, 972, 976, 992, 1005, 1012, 1028, 1037, 1062, 1074, 1083, 1105, 1128, 1143, 1146, 1165, 1170, 1188, 1209, 1209, 1212, 1239, 1252, 1274, 1286, 1296, 1306, 1318, 1324, 1328, 1338, 1346, 1359, 1378, 1381, 1400, 1411, 1412, 1419, 1434, 1463, 1472, 1484, 1498, 1509, 1515, 1530, 1552, 1591, 1640, 2181, 2921, 2990, 3013, 3019, 3024, 3030, 3042, 3042, 3082, 3086, 3094, 3111, 3119, 3189, 3208, 3464, 3523, 3547
Zero-point energy: 8.824 eV
Entropy at 298.15 K (vibrations below 60 cm^-1 counted as 60): 600.0 J/(mol K)
Rotational constants (GHz): 0.512, 0.142, 0.120